Isomers (calculated, gas phase, 298.15 K)

**C3H5NOS (±0.7 kJ/mol)**

| isomer | enthalpy above the lowest of these (kJ/mol) |
| --- | --- |
| C[S@@](=O)[C@H]1C=N1 | 0 |
| C[S@@](=O)[C@@H]1C=N1 | 7 |

**C9H9F4N3O2S (±1.2 kJ/mol)**

| isomer | enthalpy above the lowest of these (kJ/mol) |
| --- | --- |
| Oc1nc(CS[C@@H]2CO[C@@H](F)C2)nnc1C(F)(F)F | 0 |
| Oc1nc(CS[C@@H]2CO[C@H](F)C2)nnc1C(F)(F)F | 2 |

**C21H32N2 (±1.4 kJ/mol)**

| isomer | enthalpy above the lowest of these (kJ/mol) |
| --- | --- |
| C=C[C@@]1(N)CC[C@@H]2CC[C@@H](Cc3cccc(N(C)C)c3)[C@@H]2CC1 | 0 |
| C=C[C@@]1(N)CC[C@@H]2CC[C@H](Cc3cccc(N(C)C)c3)[C@H]2CC1 | 3 |
| C=C[C@@]1(N)CC[C@@H]2CC[C@@H](Cc3cccc(N(C)C)c3)[C@H]2CC1 | 12 |
| C=C[C@@]1(N)CC[C@@H]2CC[C@H](Cc3cccc(N(C)C)c3)[C@@H]2CC1 | 13 |

**C5H10NOP (±0.8 kJ/mol)**

| isomer | enthalpy above the lowest of these (kJ/mol) |
| --- | --- |
| CP(C)/C=C/C=N/O | 0 |
| CP(C)/C=C/C=N\O | 2 |
| CP(C)/C=C\C=N\O | 3 |
| CP(C)/C=C\C=N/O | 8 |